Geometry, computed (isolated molecules, Å, at the energy minimum)

36
C16H19N
H -0.362 -1.768 1.184
C 0.100 0.062 -3.363
C 2.312 -0.950 0.918
C 1.158 -0.286 -1.086
H -2.996 1.243 4.082
C -0.934 -1.104 1.817
H -1.308 0.994 -0.369
H -0.609 0.686 -3.906
C -2.793 -0.754 3.316
H 1.056 0.121 -3.884
H 1.702 2.032 -2.473
H -1.589 -0.484 -1.276
H -2.324 -2.631 2.390
H 0.040 2.619 -2.587
H 1.835 -1.469 -2.761
H -3.655 -1.134 3.846
C -1.315 1.065 2.765
C 0.641 0.821 1.220
C -2.422 0.581 3.449
C -2.045 -1.593 2.500
C -0.557 0.230 1.941
H 0.319 1.719 0.699
H 3.411 -2.809 -1.479
N 3.040 -1.893 0.325
H 0.822 2.473 -1.015
C 0.723 2.010 -1.993
C 2.829 -2.043 -0.982
H 1.354 1.157 1.977
C 1.365 -0.129 0.299
H -1.032 2.106 2.870
C 0.198 0.569 -1.921
C 1.927 -1.277 -1.704
C -1.226 0.541 -1.352
H -1.890 1.085 -2.025
H 2.482 -0.825 1.983
H -0.258 -0.967 -3.405
SMILES: CC(C)(C)c1ccncc1Cc1ccccc1

30
C9H19NO
C 0.612 0.966 1.088
H 1.510 0.443 1.428
H -2.226 -0.727 0.900
H -0.066 -1.954 -1.922
C 0.124 0.310 -0.212
H 3.144 -0.267 -1.904
C -1.290 -1.177 1.237
H 2.912 -0.260 -0.163
C 2.419 -0.459 -1.115
H -1.530 -0.402 3.245
C 1.187 0.419 -1.309
H -2.030 2.605 -1.250
H -1.503 -2.217 1.497
O -1.096 0.938 -0.637
H -1.100 -2.896 -0.851
H -1.173 1.464 1.876
C -0.278 -1.142 0.092
H -1.685 -1.373 -1.528
C -0.774 -0.430 2.461
H 0.906 2.000 0.902
H 0.715 0.181 -2.264
N -0.357 0.940 2.172
H 1.511 1.460 -1.373
H -0.448 2.370 -2.007
H 0.095 -0.954 2.871
C -1.009 2.276 -1.075
H 0.628 -1.646 0.443
C -0.810 -1.882 -1.128
H 2.170 -1.519 -1.147
H -0.557 2.933 -0.327
SMILES: CC[C@]1(OC)CNCC[C@H]1C

30
C9H19NO
H -0.832 -1.640 -2.602
O -0.425 1.047 1.103
H 2.854 2.579 -0.306
C -0.072 -1.143 -1.999
H -1.672 -2.879 1.362
H 1.581 -0.348 1.699
H 2.792 1.354 0.952
H 0.612 -1.910 -1.638
C -1.714 -1.270 -0.083
H -2.131 1.757 0.138
C 2.181 1.964 0.289
H 1.940 0.428 -1.196
H 0.804 1.739 -1.352
H -2.382 -1.777 -0.784
N 0.003 -1.690 1.677
C 1.309 1.105 -0.618
H -0.676 2.752 -0.070
H -0.494 -1.118 2.349
H 0.488 -0.481 -2.657
C 0.265 0.261 0.119
H -2.333 -0.654 0.572
H -1.498 2.698 1.496
H 1.576 2.621 0.911
H -0.432 -2.997 0.130
C 0.934 -0.827 0.966
C -1.219 2.109 0.626
H -1.310 0.437 -1.321
C -0.969 -2.293 0.771
C -0.742 -0.376 -0.859
H 1.564 -1.448 0.325
SMILES: CC[C@]1(OC)CNCC[C@@H]1C